**Deprotonation enthalpies of CCCC(CN)c1ccc(C(F)(F)F)cc1, calculated (isolated molecules, 298.15 K, ±3 kJ/mol)**

ion formed: atom | deprotonation enthalpy (kJ/mol)
- CCCC(C[NH-])c1ccc(C(F)(F)F)cc1: N | 1606.6